Isomers (computed, isolated molecules, 298.15 K, from a machine-learned potential, ±0.9 kJ/mol)

**C10H19N**

| isomer | ΔH relative to the lowest isomer listed (kJ/mol) |
| --- | --- |
| CC(C)CN(C)/C=C/C1CC1 | 0 |
| CC(C)CN(C)/C=C\C1CC1 | 15 |

**C10H11FO2S**

| isomer | ΔH relative to the lowest isomer listed (kJ/mol) |
| --- | --- |
| CS(=O)(=O)C/C=C/c1ccc(F)cc1 | 0 |
| CS(=O)(=O)C/C=C\c1ccc(F)cc1 | 8 |

**C8H10O3**

| isomer | ΔH relative to the lowest isomer listed (kJ/mol) |
| --- | --- |
| CC#CCC(=O)/C=C(\O)OC | 0 |
| CC#CCC(=O)/C=C(/O)OC | 62 |

**C3H8FNO2S**

| isomer | ΔH relative to the lowest isomer listed (kJ/mol) |
| --- | --- |
| CCS(=O)(=O)NCF | 0 |
| CS(=O)(=O)CNCF | 35 |
| C[S@](=O)[C@@](N)(O)CF | 58 |